Isomers (calculated, gas phase, 298.15 K)

**C13H12N2O5S (±0.9 kcal/mol)**

isomer	ΔH relative to the lowest isomer listed (kcal/mol)
NS(=O)(=O)c1ccc(OC(=O)c2nc3c(o2)CCC3)cc1	2.3
O=C(O)c1cnc(S(=O)(=O)CCOc2ccccc2)cn1	0.0

**C10H13N3OS (±0.7 kcal/mol)**

isomer	ΔH relative to the lowest isomer listed (kcal/mol)
c1ccc(/N=N/[C@@H]2OCCCCS2)nc1	38.4
O=C(N[C@@H]1CCCCS1)c1ccnnc1	8.8
c1cnc(S[C@@]23CC[C@@H]2CNCO3)cn1	29.3
O=C[C@@H]1C[C@@H]1NC[C@H]1CCc2nsnc21	26.8
Oc1ncccc1/C=N/[C@@H]1CCNCS1	0.0

**C11H16O2 (±0.2 kcal/mol)**

isomer	ΔH relative to the lowest isomer listed (kcal/mol)
CC(=O)O[C@@H]1CCC=C[C@H]1C1CC1	0.0
CC(=O)O[C@@H]1CCC=C[C@@H]1C1CC1	0.7

**C11H15NOSi (±0.6 kcal/mol)**

isomer	ΔH relative to the lowest isomer listed (kcal/mol)
Nc1ccc([C@@H]2CC[C@H]([SiH3])C2=O)cc1	0.0
C=C[C@@H]([SiH3])O/C=C\c1ccc(N)cc1	40.2

**C7H13NO (±0.19 kcal/mol)**

isomer	ΔH relative to the lowest isomer listed (kcal/mol)
CC/C=N\CCC(C)=O	3.1
CC/C=N/CCC(C)=O	0.0

**C11H23NO (±0.2 kcal/mol)**

isomer	ΔH relative to the lowest isomer listed (kcal/mol)
CC(C)(C)NC[C@H]1C[C@@H](CCO)C1	0.0
CC(C)(C)NC[C@H]1C[C@H](CCO)C1	0.9

**C17H25N3O3 (±0.3 kcal/mol)**

isomer	ΔH relative to the lowest isomer listed (kcal/mol)
NC[C@@H]1C[C@@H](/C=C/c2ccccc2)CCC[C@H]([N+](=O)[O-])[C@@H]1NO	3.1
NC[C@@H]1C[C@@H](/C=C/c2ccccc2)CCC[C@@H]([N+](=O)[O-])[C@@H]1NO	0.4
NC[C@@H]1C[C@@H](/C=C\c2ccccc2)CCC[C@H]([N+](=O)[O-])[C@@H]1NO	4.7
NC[C@@H]1C[C@@H](/C=C/c2ccccc2)CCC[C@@H]([N+](=O)[O-])[C@H]1NO	0.0

**C9H9NO4S (±0.7 kcal/mol)**

isomer	ΔH relative to the lowest isomer listed (kcal/mol)
O=C(COc1ccccc1)SC[N+](=O)[O-]	52.4
CS(=O)(=O)C(=O)C(=O)c1ccc(N)cc1	0.0
C=C[C@@H](OC(=O)Cc1cccs1)[N+](=O)[O-]	55.3